Conformers (calculated, gas phase, atoms numbered as in the SMILES, hydrogens last, ±0.1 kcal/mol)

COC(=O)c1ccc(C)c([Si@](C)(CC(=O)O)CS(C)(=O)=O)c1:

conformer: shape | ΔE (kcal/mol)
1: C1-O2-C3-O4 0°; O2-C3-C5-C6 -2°; C8-C10-Si11-C12 -58°; C10-Si11-C13-C14 173°; Si11-C13-C14-O15 -93° | 0.00
2: C1-O2-C3-O4 1°; O2-C3-C5-C6 -179°; C8-C10-Si11-C12 -20°; C10-Si11-C13-C14 180°; Si11-C13-C14-O15 -92° | 0.38
3: C1-O2-C3-O4 0°; O2-C3-C5-C6 180°; C8-C10-Si11-C12 171°; C10-Si11-C13-C14 43°; Si11-C13-C14-O15 -105° | 0.84
4: C1-O2-C3-O4 1°; O2-C3-C5-C6 -177°; C8-C10-Si11-C12 -69°; C10-Si11-C13-C14 84°; Si11-C13-C14-O15 -88° | 1.00
5: C1-O2-C3-O4 0°; O2-C3-C5-C6 3°; C8-C10-Si11-C12 28°; C10-Si11-C13-C14 70°; Si11-C13-C14-O15 -78° | 1.66

CS[C@H]1C[C@H]1CF:

1: C1-S2-C3-C4 -151°; C4-C5-C6-F7 156° | 0.00
2: C1-S2-C3-C4 71°; C4-C5-C6-F7 153° | 1.59
3: C1-S2-C3-C4 -149°; C4-C5-C6-F7 -75° | 1.59
4: C1-S2-C3-C4 69°; C4-C5-C6-F7 -2° | 4.13

CS[C@H]1C[C@@H]1CF:

1: C1-S2-C3-C4 -145°; C4-C5-C6-F7 -150° | 0.00
2: C1-S2-C3-C4 -146°; C4-C5-C6-F7 78° | 0.81
3: C1-S2-C3-C4 76°; C4-C5-C6-F7 82° | 0.82
4: C1-S2-C3-C4 -25°; C4-C5-C6-F7 81° | 3.83

O=C[C@H](Cl)/C=C\C1CC1:

1: O1-C2-C3-Cl4 -128°; C2-C3-C5-C6 -125°; C5-C6-C7-C8 -53° | 0.00
2: O1-C2-C3-Cl4 -131°; C2-C3-C5-C6 -115°; C5-C6-C7-C8 119° | 0.06
3: O1-C2-C3-Cl4 133°; C2-C3-C5-C6 -132°; C5-C6-C7-C8 -47° | 0.20
4: O1-C2-C3-Cl4 -131°; C2-C3-C5-C6 -110°; C5-C6-C7-C8 33° | 1.44